## Computed electron affinities of radicals (gas phase, 298.15 K, machine-learned potential, ±2 kJ/mol)

radical: anion | electron affinity (kJ/mol)
- NCOC(=O)[CH]Br: NCOC(=O)[CH-]Br | 196
- NCOC(=O)[CH]C(F)(F)F: NCOC(=O)[CH-]C(F)(F)F | 271
- NCOC(=O)[CH]C(N)=O: NCOC(=O)[CH-]C(N)=O | 262
- [NH]C(=O)CC(=O)OCN: [NH-]C(=O)CC(=O)OCN | 323